**Reaction enthalpies from bond strengths (computed, gas phase, 298.15 K, bond dissociation enthalpies in kJ/mol, ±2 kJ/mol)**

COCS(=O)(=O)NCF + methane (C) → fluoromethane (CF) + CNS(=O)(=O)COC
Broken: F-C in COCS(=O)(=O)NCF 470, C-H in methane (C) 438
Formed: F-C in fluoromethane (CF) 461, C-H in CNS(=O)(=O)COC 400
ΔH = 908 - 861 = 47 kJ/mol